Conformers, computed (gas phase, atoms numbered as in the SMILES, hydrogens last, ±0.4 kJ/mol)

**CN(CC=O)[C@@]1(CCC[C@H]2CCCO2)CCS[C@@H]2CCC[C@H]21**

conformer: shape, relative energy (kJ/mol)
1: C1-N2-C3-C4 73°; N2-C3-C4-O5 -147°; C1-N2-C6-C7 72°; N2-C6-C7-C8 -174°; C6-C7-C8-C9 -168°; N2 on C6 axial; C7 on C6 equatorial; C19 on C18 equatorial; C21 on C22 equatorial, 0.0
2: C1-N2-C3-C4 -69°; N2-C3-C4-O5 -146°; C1-N2-C6-C7 70°; N2-C6-C7-C8 -174°; C6-C7-C8-C9 -177°; N2 on C6 axial; C7 on C6 equatorial; C19 on C18 equatorial; C21 on C22 equatorial, 5.1
3: C1-N2-C3-C4 72°; N2-C3-C4-O5 -150°; C1-N2-C6-C7 37°; N2-C6-C7-C8 64°; C6-C7-C8-C9 -180°; N2 on C6 axial; C7 on C6 equatorial; C19 on C18 equatorial; C21 on C22 equatorial, 9.6
4: C1-N2-C3-C4 -71°; N2-C3-C4-O5 156°; C1-N2-C6-C7 163°; N2-C6-C7-C8 -40°; C6-C7-C8-C9 -176°; N2 on C6 axial; C7 on C6 equatorial; C19 on C18 equatorial; C21 on C22 equatorial, 11.9
5: C1-N2-C3-C4 157°; N2-C3-C4-O5 146°; C1-N2-C6-C7 75°; N2-C6-C7-C8 92°; C6-C7-C8-C9 177°; N2 on C6 axial; C7 on C6 equatorial; C19 on C18 equatorial; C21 on C22 equatorial, 17.1

**CN(CC=O)[C@@]1(Cc2ccc3cnsc3c2B(O)O)CCOC1**

1: C1-N2-C3-C4 -63°; N2-C3-C4-O5 -5°; C1-N2-C6-C7 -92°; N2-C6-C7-C8 -69°; C6-C7-C8-C9 -104°, 0.0
2: C1-N2-C3-C4 -73°; N2-C3-C4-O5 147°; C1-N2-C6-C7 155°; N2-C6-C7-C8 -77°; C6-C7-C8-C9 83°, 23.1
3: C1-N2-C3-C4 78°; N2-C3-C4-O5 -151°; C1-N2-C6-C7 78°; N2-C6-C7-C8 177°; C6-C7-C8-C9 91°, 24.3
4: C1-N2-C3-C4 152°; N2-C3-C4-O5 154°; C1-N2-C6-C7 -77°; N2-C6-C7-C8 -82°; C6-C7-C8-C9 77°, 26.2
5: C1-N2-C3-C4 65°; N2-C3-C4-O5 -154°; C1-N2-C6-C7 -100°; N2-C6-C7-C8 58°; C6-C7-C8-C9 93°, 29.3

**CN(CC=O)[C@@H]1SCOc2nnc(Cl)cc21**

1: C1-N2-C3-C4 160°; N2-C3-C4-O5 1°; C1-N2-C6-S7 60°, 0.0
2: C1-N2-C3-C4 -75°; N2-C3-C4-O5 -2°; C1-N2-C6-S7 -73°, 2.5
3: C1-N2-C3-C4 66°; N2-C3-C4-O5 4°; C1-N2-C6-S7 153°, 5.8
4: C1-N2-C3-C4 71°; N2-C3-C4-O5 1°; C1-N2-C6-S7 57°, 5.8
5: C1-N2-C3-C4 60°; N2-C3-C4-O5 140°; C1-N2-C6-S7 -70°, 7.7

**CN(CC=O)c1ccc(N(C)[C@@H](C(N)=O)S(N)(=O)=O)c(O)c1**

1: C1-N2-C3-C4 -77°; N2-C3-C4-O5 146°; C1-N2-C6-C7 176°; C8-C9-N10-C11 -86°; C9-N10-C12-C13 114°; hydrogen bond N14-H···O19 2.02 Å; hydrogen bond O21-H···O15 1.74 Å, 0.0
2: C1-N2-C3-C4 93°; N2-C3-C4-O5 162°; C1-N2-C6-C7 -170°; C8-C9-N10-C11 126°; C9-N10-C12-C13 137°; hydrogen bond O21-H···O19 1.77 Å, 10.1
3: C1-N2-C3-C4 93°; N2-C3-C4-O5 164°; C1-N2-C6-C7 -171°; C8-C9-N10-C11 86°; C9-N10-C12-C13 110°; hydrogen bond N14-H···O18 2.21 Å, 10.6
4: C1-N2-C3-C4 -76°; N2-C3-C4-O5 4°; C1-N2-C6-C7 169°; C8-C9-N10-C11 128°; C9-N10-C12-C13 137°; hydrogen bond O21-H···O18 1.78 Å, 10.7
5: C1-N2-C3-C4 154°; N2-C3-C4-O5 162°; C1-N2-C6-C7 -47°; C8-C9-N10-C11 57°; C9-N10-C12-C13 -65°; hydrogen bond N14-H···O19 2.04 Å, 13.9

**CN(CC=O)c1nc(Br)n[nH]1**

1: C1-N2-C3-C4 71°; N2-C3-C4-O5 -3°; C1-N2-C6-N7 -166°, 0.0
2: C1-N2-C3-C4 69°; N2-C3-C4-O5 -2°; C1-N2-C6-N7 168°, 6.3
3: C1-N2-C3-C4 152°; N2-C3-C4-O5 10°; C1-N2-C6-N7 5°; hydrogen bond N11-H···O5 2.01 Å, 6.4
4: C1-N2-C3-C4 78°; N2-C3-C4-O5 -134°; C1-N2-C6-N7 168°, 8.6
5: C1-N2-C3-C4 -147°; N2-C3-C4-O5 -172°; C1-N2-C6-N7 -162°, 9.2

18
CN(CC=O)c1nc(Br)n[nH]1 conformer 1, 0.0 kJ/mol
C -0.13 0.30 1.90
N -0.45 -0.33 0.63
C -1.68 0.05 -0.01
C -1.68 1.45 -0.57
O -0.76 2.21 -0.45
C 0.59 -0.58 -0.22
N 0.46 -0.91 -1.50
C 1.75 -1.11 -1.86
Br 2.21 -1.60 -3.60
N 2.66 -0.94 -0.94
N 1.88 -0.60 0.13
H 0.31 1.29 1.78
H -1.04 0.39 2.48
H 0.55 -0.34 2.46
H -2.51 -0.04 0.70
H -1.89 -0.64 -0.83
H -2.60 1.75 -1.11
H 2.32 -0.35 1.00

18
CN(CC=O)c1nc(Br)n[nH]1 conformer 2, 6.3 kJ/mol
C 1.46 0.61 0.86
N 0.28 0.36 0.05
C -0.72 1.39 -0.02
C -0.28 2.61 -0.79
O 0.81 2.76 -1.28
C -0.14 -0.92 -0.09
N -1.31 -1.31 -0.59
C -1.20 -2.66 -0.55
Br -2.56 -3.77 -1.14
N -0.08 -3.15 -0.06
N 0.60 -2.00 0.24
H 2.31 0.06 0.46
H 1.31 0.34 1.91
H 1.71 1.66 0.79
H -1.05 1.73 0.97
H -1.60 0.98 -0.52
H -1.05 3.39 -0.87
H 1.52 -2.06 0.63

18
CN(CC=O)c1nc(Br)n[nH]1 conformer 3, 6.4 kJ/mol
C -0.87 0.40 1.81
N -0.05 0.48 0.61
C -0.54 1.47 -0.33
C 0.48 2.10 -1.24
O 1.63 1.74 -1.38
C 0.27 -0.76 0.09
N -0.19 -1.92 0.53
C 0.45 -2.80 -0.28
Br 0.20 -4.64 -0.13
N 1.25 -2.29 -1.18
N 1.12 -0.96 -0.93
H -0.92 1.39 2.26
H -0.42 -0.30 2.51
H -1.89 0.05 1.60
H -0.98 2.29 0.23
H -1.34 1.08 -0.98
H 0.09 2.95 -1.82
H 1.71 -0.27 -1.37

18
CN(CC=O)c1nc(Br)n[nH]1 conformer 4, 8.6 kJ/mol
C -1.44 -0.28 -1.04
N -0.45 0.14 -0.07
C -0.23 1.57 0.05
C -1.34 2.20 0.86
O -1.91 3.21 0.54
C 0.63 -0.67 0.13
N 1.73 -0.35 0.79
C 2.44 -1.51 0.74
Br 4.11 -1.67 1.52
N 1.89 -2.51 0.10
N 0.70 -1.95 -0.30
H -1.84 -1.25 -0.78
H -1.03 -0.32 -2.06
H -2.26 0.43 -1.03
H -0.17 2.06 -0.93
H 0.71 1.73 0.58
H -1.60 1.64 1.77
H 0.06 -2.48 -0.85

**CN(CCC(=O)c1ccncn1)c1ccc2cnncc2n1**

1: C1-N2-C3-C4 73°; N2-C3-C4-C5 58°; C3-C4-C5-O6 -96°; C4-C5-C7-C8 -176°; C1-N2-C13-C14 11°, 0.0
2: C1-N2-C3-C4 76°; N2-C3-C4-C5 76°; C3-C4-C5-O6 90°; C4-C5-C7-C8 176°; C1-N2-C13-C14 15°, 0.1
3: C1-N2-C3-C4 74°; N2-C3-C4-C5 66°; C3-C4-C5-O6 83°; C4-C5-C7-C8 161°; C1-N2-C13-C14 178°, 6.8
4: C1-N2-C3-C4 108°; N2-C3-C4-C5 -69°; C3-C4-C5-O6 -5°; C4-C5-C7-C8 -179°; C1-N2-C13-C14 -3°, 8.5
5: C1-N2-C3-C4 88°; N2-C3-C4-C5 -176°; C3-C4-C5-O6 2°; C4-C5-C7-C8 179°; C1-N2-C13-C14 11°, 14.1